## Reaction enthalpies from bond strengths, computed (isolated molecules, 298.15 K, bond dissociation enthalpies in kJ/mol, from a machine-learned potential, ±2 kJ/mol)

C=CCC(=O)NCC=O + hydrogen bromide, Br → C=CCBr + O=CCNC=O
Broken: C-C in C=CCC(=O)NCC=O 311, Br-H in hydrogen bromide, Br 365
Formed: C-Br in C=CCBr 235, C-H in O=CCNC=O 398
ΔH = 676 - 633 = 43 kJ/mol

COC(=O)COC(=O)NCF + hydrogen sulfide, S → O=C(NCF)OCS + methyl formate, COC=O
Broken: C-C in COC(=O)COC(=O)NCF 377, S-H in hydrogen sulfide, S 380
Formed: C-S in O=C(NCF)OCS 314, C-H in methyl formate, COC=O 416
ΔH = 757 - 730 = 27 kJ/mol

COCOC(=O)c1cccc(C(N)=O)c1 + hydrogen, [H][H] → methanol, CO + COC(=O)c1cccc(C(N)=O)c1
Broken: O-C in COCOC(=O)c1cccc(C(N)=O)c1 373, H-H in hydrogen, [H][H] 435
Formed: O-H in methanol, CO 438, C-H in COC(=O)c1cccc(C(N)=O)c1 417
ΔH = 808 - 855 = -47 kJ/mol

NCc1ccccc1Br + hydrogen peroxide, OO → hydroxylamine, NO + OCc1ccccc1Br
Broken: N-C in NCc1ccccc1Br 310, O-O in hydrogen peroxide, OO 210
Formed: N-O in hydroxylamine, NO 266, C-O in OCc1ccccc1Br 341
ΔH = 520 - 607 = -87 kJ/mol